# Calculated conformers (gas phase, atoms numbered as in the SMILES, hydrogens last, from a machine-learned potential, ±0.4 kJ/mol)

## O=C(O[C@@H]1CO[C@H]2CCCC[C@@H]2C1)c1ccccc1C(F)(F)F

| conformer | shape | relative energy (kJ/mol) |
| --- | --- | --- |
| 1 | O1-C2-O3-C4 5°; C2-O3-C4-C5 -158°; O1-C2-C14-C15 44°; C18-C19-C20-F21 100°; O3 on C4 equatorial; C8 on C7 equatorial; C11 on C12 equatorial; O6 on C7 equatorial; C13 on C12 equatorial | 0.00 |
| 2 | O1-C2-O3-C4 -6°; C2-O3-C4-C5 -157°; O1-C2-C14-C15 -42°; C18-C19-C20-F21 20°; O3 on C4 equatorial; C8 on C7 equatorial; C11 on C12 equatorial; O6 on C7 equatorial; C13 on C12 equatorial | 0.72 |
| 3 | O1-C2-O3-C4 0°; C2-O3-C4-C5 -160°; O1-C2-C14-C15 136°; C18-C19-C20-F21 17°; O3 on C4 equatorial; C8 on C7 equatorial; C11 on C12 equatorial; O6 on C7 equatorial; C13 on C12 equatorial | 3.89 |
| 4 | O1-C2-O3-C4 1°; C2-O3-C4-C5 -80°; O1-C2-C14-C15 -131°; C18-C19-C20-F21 -138°; O3 on C4 equatorial; C8 on C7 equatorial; C11 on C12 equatorial; O6 on C7 equatorial; C13 on C12 equatorial | 5.35 |
| 5 | O1-C2-O3-C4 1°; C2-O3-C4-C5 -81°; O1-C2-C14-C15 141°; C18-C19-C20-F21 135°; O3 on C4 equatorial; C8 on C7 equatorial; C11 on C12 equatorial; O6 on C7 equatorial; C13 on C12 equatorial | 5.79 |

## O=C(O[C@@H]1CO[C@@H]2NCCC[C@@H]12)C1CCCC1

| conformer | shape | relative energy (kJ/mol) |
| --- | --- | --- |
| 1 | O1-C2-O3-C4 2°; C2-O3-C4-C5 -70°; O1-C2-C13-C14 44°; O6 on C7 equatorial; C4 on C12 equatorial | 0.00 |
| 2 | O1-C2-O3-C4 3°; C2-O3-C4-C5 -162°; O1-C2-C13-C14 -97°; O6 on C7 equatorial; C4 on C12 equatorial | 3.24 |
| 3 | O1-C2-O3-C4 -1°; C2-O3-C4-C5 -162°; O1-C2-C13-C14 98°; O6 on C7 equatorial; C4 on C12 equatorial | 3.49 |
| 4 | O1-C2-O3-C4 2°; C2-O3-C4-C5 -69°; O1-C2-C13-C14 117°; O6 on C7 equatorial; C4 on C12 equatorial | 3.73 |
| 5 | O1-C2-O3-C4 -3°; C2-O3-C4-C5 -158°; O1-C2-C13-C14 -22°; O6 on C7 equatorial; C4 on C12 equatorial | 4.36 |